# Enthalpies of isomers (calculated, isolated molecules, 298.15 K)

## C10H10ClNO2S (±0.011 eV)

| isomer | ΔH relative to the lowest isomer listed (eV) |
| --- | --- |
| C[S@](=O)[C@H]1C(=O)N[C@H]1c1ccc(Cl)cc1 | 0.092 |
| C[S@](=O)[C@@H]1C(=O)N[C@@H]1c1ccc(Cl)cc1 | 0.050 |
| C[S@](=O)[C@H]1C(=O)N[C@@H]1c1ccc(Cl)cc1 | 0.003 |
| C[S@](=O)[C@@H]1C(=O)N[C@H]1c1ccc(Cl)cc1 | 0.000 |

## C6H9BrO2 (±0.008 eV)

| isomer | ΔH relative to the lowest isomer listed (eV) |
| --- | --- |
| CC(=O)[C@H]1CO[C@@H](Br)C1 | 0.026 |
| CC(=O)[C@H]1CO[C@H](Br)C1 | 0.000 |

## C5H12N2O3S (±0.009 eV)

| isomer | ΔH relative to the lowest isomer listed (eV) |
| --- | --- |
| CS(=O)(=O)[C@H]1CN[C@@H](N)OC1 | 0.101 |
| CS(=O)(=O)[C@H]1CN[C@H](N)OC1 | 0.000 |

## C4H7FO2S (±0.016 eV)

| isomer | ΔH relative to the lowest isomer listed (eV) |
| --- | --- |
| O=C(CF)SCCO | 0.157 |
| O=C(CCF)SCO | 0.000 |

## C10H7ClO2 (±0.02 eV)

| isomer | ΔH relative to the lowest isomer listed (eV) |
| --- | --- |
| C#CCOC(=O)c1cccc(Cl)c1 | 0.173 |
| C#Cc1cccc(C(=O)OCCl)c1 | 0.000 |

## C7H15BO3Si (±0.01 eV)

| isomer | ΔH relative to the lowest isomer listed (eV) |
| --- | --- |
| C[Si](C)(C)[C@H](C=O)/C=C\B(O)O | 0.021 |
| C[Si](C)(C)[C@H](C=O)/C=C/B(O)O | 0.000 |

## C8H13NO4 (±0.01 eV)

| isomer | ΔH relative to the lowest isomer listed (eV) |
| --- | --- |
| O=C(O)C[C@@H]1CC[C@H]([N+](=O)[O-])CC1 | 0.067 |
| O=C(O)C[C@@H]1CC[C@@H]([N+](=O)[O-])CC1 | 0.000 |

## C8H12O3Si (±0.02 eV)

| isomer | ΔH relative to the lowest isomer listed (eV) |
| --- | --- |
| O=C(C[SiH3])C[C@H](O)c1ccco1 | 2.444 |
| OC(O)([SiH3])COc1ccccc1 | 2.375 |
| CC(=O)CCO[SiH2]c1ccco1 | 1.362 |
| CC(=O)C[SiH2]OCc1ccco1 | 1.255 |
| OC[SiH2]OCOc1ccccc1 | 1.237 |
| CO[SiH2]OCOc1ccccc1 | 0.000 |